# Conformers, calculated (gas phase, atoms numbered as in the SMILES, hydrogens last, ±0.4 kJ/mol)

## C=C(C)/C(=C\C(N)=O)C1CC1

conformer: shape | ΔE (kJ/mol)
1: C1-C2-C4-C5 93°; C4-C5-C6-N7 -15°; C5-C6-N7-H18 -15°; C2-C4-C9-C10 -91° | 0.00
2: C1-C2-C4-C5 -89°; C4-C5-C6-N7 8°; C5-C6-N7-H18 172°; C2-C4-C9-C10 142° | 2.18
3: C1-C2-C4-C5 94°; C4-C5-C6-N7 -165°; C5-C6-N7-H18 16°; C2-C4-C9-C10 -161° | 3.83
4: C1-C2-C4-C5 105°; C4-C5-C6-N7 -172°; C5-C6-N7-H18 172°; C2-C4-C9-C10 95° | 5.60

## C=C[C@H](OC(=O)C[S@](C)=O)c1ccccc1

1: C1-C2-C3-O4 1°; C2-C3-O4-C5 160°; C3-O4-C5-O6 -9°; O4-C5-C7-S8 -65°; C5-C7-S8-C9 -55° | 0.00
2: C1-C2-C3-O4 -1°; C2-C3-O4-C5 97°; C3-O4-C5-O6 0°; O4-C5-C7-S8 99°; C5-C7-S8-C9 60° | 1.79
3: C1-C2-C3-O4 -123°; C2-C3-O4-C5 161°; C3-O4-C5-O6 -8°; O4-C5-C7-S8 -69°; C5-C7-S8-C9 -57° | 2.46
4: C1-C2-C3-O4 134°; C2-C3-O4-C5 148°; C3-O4-C5-O6 3°; O4-C5-C7-S8 95°; C5-C7-S8-C9 70° | 4.61
5: C1-C2-C3-O4 -120°; C2-C3-O4-C5 77°; C3-O4-C5-O6 10°; O4-C5-C7-S8 85°; C5-C7-S8-C9 57° | 4.79